## Calculated bonds broken and formed (isolated molecules, 298.15 K, bond dissociation enthalpies in kcal/mol, ±0.6 kcal/mol)

CS(=O)(=O)CC(=O)c1cccc(C(=O)O)c1 + Cl → O=C(O)c1cccc(Cl)c1 + CS(=O)(=O)CC=O; broken C-C in CS(=O)(=O)CC(=O)c1cccc(C(=O)O)c1 100.5, Cl-H in Cl 103.0; formed C-Cl in O=C(O)c1cccc(Cl)c1 96.6, C-H in CS(=O)(=O)CC=O 91.0; ΔH 203.5 - 187.6 = 15.9 kcal/mol

NCCCS + C → CC(S)CCN + [H][H]; broken C-H in NCCCS 93.7, C-H in C 104.7; formed C-C in CC(S)CCN 83.5, H-H in [H][H] 104.1; ΔH 198.4 - 187.6 = 10.8 kcal/mol

O=C(O)c1nc(Cc2ccccc2)cs1 + S → Sc1nc(Cc2ccccc2)cs1 + O=CO; broken C-C in O=C(O)c1nc(Cc2ccccc2)cs1 103.2, S-H in S 90.9; formed C-S in Sc1nc(Cc2ccccc2)cs1 86.6, C-H in O=CO 98.4; ΔH 194.1 - 185.0 = 9.1 kcal/mol